## Electron affinities of radicals, calculated (isolated molecules, 298.15 K, from a machine-learned potential, ±2 kJ/mol)

| radical | anion | electron affinity (kJ/mol) |
| --- | --- | --- |
| CC(C)C1=CC(C(N)=O)=N[N]1 | CC(C)c1cc(C(N)=O)n[n-]1 | 323.5 |
| CC(C)C1=N[N]C(C2CC2)=C1 | CC(C)c1cc(C2CC2)[n-]n1 | 251.3 |
| CC(C)C1=CC(C2CC2)=N[N]1 | CC(C)c1cc(C2CC2)n[n-]1 | 249.9 |
| CC(C)C1=N[N]C(C=O)=C1 | CC(C)c1cc(C=O)[n-]n1 | 342.1 |
| CC(C)C1=CC(C=O)=N[N]1 | CC(C)c1cc(C=O)n[n-]1 | 342.1 |
| CC(C)c1cc(C[NH])n[nH]1 | CC(C)c1cc(C[NH-])n[nH]1 | 75.9 |
| CC(C)C1=CC(CN)=N[N]1 | CC(C)c1cc(CN)n[n-]1 | 275.1 |